# Effects of one substituent, computed (isolated molecules, 298.15 K, ±0.5 kcal/mol)

## Bond dissociation enthalpy

substituent	molecule	product	bond dissociation enthalpy (kcal/mol)
acetyl	CC(=O)c1ccc2cccc(N(C)C)c2c1	CC(=O)c1[c]cc2cccc(N(C)C)c2c1 + [H]	112.7
chloro	CN(C)c1cccc2ccc(Cl)cc12	CN(C)c1cccc2c[c]c(Cl)cc12 + [H]	114.5
cyclopropyl	CN(C)c1cccc2ccc(C3CC3)cc12	CN(C)c1cccc2c[c]c(C3CC3)cc12 + [H]	112.0
methoxy	COc1ccc2cccc(N(C)C)c2c1	COc1[c]cc2cccc(N(C)C)c2c1 + [H]	114.0
aminomethyl	CN(C)c1cccc2ccc(CN)cc12	CN(C)c1cccc2c[c]c(CN)cc12 + [H]	112.4
hydroxymethyl	CN(C)c1cccc2ccc(CO)cc12	CN(C)c1cccc2c[c]c(CO)cc12 + [H]	113.4
dimethylamino	CN(C)c1ccc2cccc(N(C)C)c2c1	CN(C)c1[c]cc2cccc(N(C)C)c2c1 + [H]	110.9
isopropyl	CC(C)c1ccc2cccc(N(C)C)c2c1	CC(C)c1[c]cc2cccc(N(C)C)c2c1 + [H]	111.9
H	CN(C)c1cccc2ccccc12	CN(C)c1cccc2c[c]ccc12 + [H]	112.7
formyl	CN(C)c1cccc2ccc(C=O)cc12	CN(C)c1cccc2c[c]c(C=O)cc12 + [H]	114.3
nitro	CN(C)c1cccc2ccc([N+](=O)[O-])cc12	CN(C)c1cccc2c[c]c([N+](=O)[O-])cc12 + [H]	115.5
methyl	Cc1ccc2cccc(N(C)C)c2c1	Cc1[c]cc2cccc(N(C)C)c2c1 + [H]	112.5
tert-butyl	CN(C)c1cccc2ccc(C(C)(C)C)cc12	CN(C)c1cccc2c[c]c(C(C)(C)C)cc12 + [H]	111.3
acetamido	CC(=O)Nc1ccc2cccc(N(C)C)c2c1	CC(=O)Nc1[c]cc2cccc(N(C)C)c2c1 + [H]	112.8
carbamoyl	CN(C)c1cccc2ccc(C(N)=O)cc12	CN(C)c1cccc2c[c]c(C(N)=O)cc12 + [H]	111.4
amino	CN(C)c1cccc2ccc(N)cc12	CN(C)c1cccc2c[c]c(N)cc12 + [H]	113.0
methylthio	CSc1ccc2cccc(N(C)C)c2c1	CSc1[c]cc2cccc(N(C)C)c2c1 + [H]	113.3
bromo	CN(C)c1cccc2ccc(Br)cc12	CN(C)c1cccc2c[c]c(Br)cc12 + [H]	114.1
carboxy	CN(C)c1cccc2ccc(C(=O)O)cc12	CN(C)c1cccc2c[c]c(C(=O)O)cc12 + [H]	114.1
acetoxy	CC(=O)Oc1ccc2cccc(N(C)C)c2c1	CC(=O)Oc1[c]cc2cccc(N(C)C)c2c1 + [H]	114.6

substituent	molecule	product	bond dissociation enthalpy (kcal/mol)
dimethylamino	CN(C)CC(=N)C(N)=O	[CH2]N(C)C + N=[C]C(N)=O	87.2
carbamoyl	N=C(CC(N)=O)C(N)=O	N=[C]C(N)=O + [CH2]C(N)=O	93.1
H	CC(=N)C(N)=O	[CH3] + N=[C]C(N)=O	94.9
acetamido	CC(=O)NCC(=N)C(N)=O	[CH2]NC(C)=O + N=[C]C(N)=O	88.8
cyclobutyl	N=C(CC1CCC1)C(N)=O	N=[C]C(N)=O + [CH2]C1CCC1	93.5
methyl	CCC(=N)C(N)=O	[CH2]C + N=[C]C(N)=O	94.1

## Proton affinity

substituent	molecule	product	proton affinity (kcal/mol)
acetamido	CC(=O)NNC(=O)NC1CO1	CC(=O)NNC(=[OH+])NC1CO1	216.6
H	NC(=O)NC1CO1	NC(=[OH+])NC1CO1	211.7
methoxycarbonyl	COC(=O)NC(=O)NC1CO1	COC(=O)NC(=[OH+])NC1CO1	213.6
carbamoyl	NC(=O)NC(=O)NC1CO1	NC(=O)NC(=[OH+])NC1CO1	216.3
allyl	C=CCNC(=O)NC1CO1	C=CCNC(=[OH+])NC1CO1	220.8
trifluoromethyl	O=C(NC1CO1)NC(F)(F)F	[OH+]=C(NC1CO1)NC(F)(F)F	205.1
4-methoxyphenyl	COc1ccc(NC(=O)NC2CO2)cc1	COc1ccc(NC(=[OH+])NC2CO2)cc1	223.7
4-nitrophenyl	O=C(Nc1ccc([N+](=O)[O-])cc1)NC1CO1	O=[N+]([O-])c1ccc(NC(=[OH+])NC2CO2)cc1	210.9